Heats of reaction, calculated (gas phase, 298.15 K, from a machine-learned potential, ±0.5 kcal/mol)

| reaction | type | reaction enthalpy (kcal/mol) |
| --- | --- | --- |
| C=CC=CC=Cc1cccs1 + hydrogen bromide (Br) ⇌ CC(Br)C=CC=Cc1cccs1 | addition of hydrogen bromide to the C=C bond | -14.6 |
| C=CC=CC=Cc1cccs1 + hydrogen chloride (Cl) ⇌ ClCCC=CC=Cc1cccs1 | addition of hydrogen chloride to the C=C bond | -9.8 |
| C=CC=CC=Cc1cccs1 + methane (C) ⇌ 1,3-butadiene (C=CC=C) + CC=Cc1cccs1 | exchange of groups with methane | 10.6 |
| C=CC=CC=Cc1cccs1 + chlorine (ClCl) ⇌ C=CC=CC=Cc1ccc(Cl)s1 + hydrogen chloride (Cl) | chlorination of the aromatic ring | -25.5 |
| C=CC=CC=O + hydrogen ([H][H]) ⇌ C=CC=CCO | hydrogenation of the C=O bond | -13.5 |
| C=CC=CC=O + 1,3-butadiene (C=CC=C) ⇌ C=CC1CC=CCC1C=O | Diels-Alder reaction with 1,3-butadiene | -31.8 |
| C=CC=CC=O + ethylene (C=C) ⇌ O=CC1C=CCCC1 | Diels-Alder reaction with ethylene | -36.2 |
| C=CC=CC=O + hydrogen cyanide (C#N) ⇌ C=CC=CC(O)C#N | addition of hydrogen cyanide to the carbonyl group | -9.0 |
| C=CC=CCF + hydrogen chloride (Cl) ⇌ C=CC(Cl)CCF | addition of hydrogen chloride to the C=C bond | -11.9 |
| C=CC=CCF + hydrogen chloride (Cl) ⇌ C=CCC(Cl)CF | addition of hydrogen chloride to the C=C bond | -11.7 |
| C=CC=CCF + chlorine (ClCl) ⇌ C=CC=CC(F)Cl + hydrogen chloride (Cl) | chlorination of a saturated carbon | -30.9 |
| C=CC=CCF + bromine (BrBr) ⇌ FCC=CC(Br)CBr | addition of bromine to the C=C bond | -25.1 |
| C=CC=CCOC + hydrogen chloride (Cl) ⇌ COCC=CC(C)Cl | addition of hydrogen chloride to the C=C bond | -13.1 |
| C=CC=CCOC + bromine (BrBr) ⇌ COCC=CC(Br)CBr | addition of bromine to the C=C bond | -25.1 |
| C=CC=CCOC + hydrogen chloride (Cl) ⇌ C=CCC(Cl)COC | addition of hydrogen chloride to the C=C bond | -12.3 |
| C=CC=CCOC + bromine (BrBr) ⇌ C=CC(Br)C(Br)COC | addition of bromine to the C=C bond | -25.4 |